# Geometry (computed, gas phase, Å, at the energy minimum)

## CO[C@@]1(C#N)CCCCC[C@H]1N(CN)C(=O)N[C@H]1CCCNC1, C16H29N5O2

52
CO[C@@]1(C#N)CCCCC[C@H]1N(CN)C(=O)N[C@H]1CCCNC1
H -0.083 2.091 -0.051
H 4.258 1.483 3.722
N -0.048 0.256 -1.032
H -2.691 -2.343 -2.725
C -2.384 -2.251 0.073
H -0.589 -1.656 -1.380
O -1.491 -0.248 0.980
H -3.283 0.899 -0.771
H 3.456 -0.699 0.493
C 1.074 -0.252 -0.404
C 4.657 0.555 3.300
H -2.808 -1.445 -4.218
H -1.414 -0.080 2.978
H -1.737 -1.733 2.410
H 3.927 -1.327 3.031
N -2.589 -3.377 0.244
C 3.066 0.234 0.902
H 2.053 0.879 2.679
C -0.343 1.667 -1.028
N 3.566 -0.412 3.269
H 6.024 1.624 2.011
H -3.027 -0.509 2.377
C -1.691 -0.416 -2.714
O 1.268 -1.450 -0.277
C -1.096 -0.696 -1.339
H -4.984 -1.396 -3.252
H 5.420 0.193 3.987
N 0.289 2.334 -2.161
H -3.926 0.044 0.611
C -1.955 -0.677 2.250
C -2.839 -1.340 -3.133
C -4.215 -0.809 -2.747
C 5.259 0.849 1.928
C -4.510 -0.819 -1.253
C -2.138 -0.807 -0.153
C 2.535 -0.036 2.312
H 3.747 2.232 1.276
H -2.021 0.622 -2.792
H -1.418 1.792 -1.124
C 4.173 1.276 0.947
H 5.752 -0.052 1.553
C -3.487 -0.098 -0.377
H 1.778 -0.818 2.270
H -5.479 -0.348 -1.085
H -0.861 -0.514 -3.413
H 4.580 1.429 -0.053
H 1.286 2.158 -2.151
H 0.156 3.336 -2.102
H 1.691 1.618 0.160
N 2.008 0.676 0.007
H -4.306 0.214 -3.126
H -4.609 -1.851 -0.908

Rotational constants (GHz): 0.524, 0.142, 0.126

## CO[C@@]1(C#N)NCCC[C@H]1OCc1ccccn1, C13H17N3O2

35
CO[C@@]1(C#N)NCCC[C@H]1OCc1ccccn1
N 0.079 -1.664 0.356
H 0.033 3.946 0.204
N -1.382 0.995 0.956
H -1.798 2.644 3.863
O -0.602 0.352 -1.589
C 0.039 -1.683 -2.564
C -0.843 3.475 2.111
H -1.270 -3.378 -2.289
H -0.629 4.437 2.554
H 1.316 0.064 -2.308
O 1.531 0.185 0.261
C 1.975 -0.040 1.596
C 0.527 -0.476 -1.775
H 0.358 -3.556 -0.467
H -1.221 -3.274 0.243
C 2.240 -1.861 -0.659
C -0.475 3.203 0.805
H 2.399 0.904 1.925
C 1.077 -0.955 -0.412
C -1.491 2.483 2.840
H -0.389 -1.329 -3.501
N 3.166 -2.521 -0.867
H -2.231 0.469 2.752
H 2.743 -0.815 1.624
H -1.893 -1.863 -1.642
H 1.148 -0.327 2.240
C -0.993 -2.468 -1.756
H -0.669 -0.984 0.507
C -1.733 1.269 2.218
H 0.893 -2.317 -2.808
C -0.447 -2.823 -0.375
H -0.993 2.317 -1.812
C -0.760 1.948 0.264
C -0.376 1.678 -1.175
H 0.668 1.963 -1.319

Rotational constants (GHz): 0.799, 0.315, 0.293

## CO[C@@]1(C#N)SCC[C@@]1(C(C)=O)[P@@](C)CO, C10H16NO3PS

32
CO[C@@]1(C#N)SCC[C@@]1(C(C)=O)[P@@](C)CO
H -1.283 -1.138 -1.126
S 0.510 -2.404 1.180
H 0.160 -1.011 -2.147
O -1.446 -0.525 1.283
N 0.956 0.477 3.350
C 2.749 0.730 0.585
C 0.734 2.173 -1.860
H 3.664 1.015 0.073
H -1.733 -0.373 3.338
H 1.768 2.357 -1.577
H 1.229 -2.819 -1.064
C -0.041 -0.662 1.203
H -2.606 0.387 0.106
C 0.368 -0.116 -0.185
O 2.389 -0.567 -1.358
H -2.086 2.404 -1.740
C -0.197 -1.177 -1.133
H 3.007 0.093 1.432
C -2.047 -0.987 2.494
C 0.560 -0.004 2.376
C 1.896 -0.047 -0.381
H 2.236 1.605 0.981
H -1.784 -2.030 2.668
H -3.118 -0.894 2.347
H 0.716 1.438 -2.665
H 0.318 3.112 -2.224
P -0.267 1.665 -0.399
H -1.678 0.752 -2.197
C 0.273 -2.545 -0.629
H -0.460 -3.322 -0.828
C -1.845 1.416 -1.342
O -2.941 0.995 -0.563

Rotational constants (GHz): 0.526, 0.463, 0.380

## CO[C@@]1(C#N)SCC[C@]1(C(C)=O)[P@@](C)CO, C10H16NO3PS

32
CO[C@@]1(C#N)SCC[C@]1(C(C)=O)[P@@](C)CO
H -2.029 0.656 -2.313
N -2.319 -2.513 0.502
O -2.465 1.349 -1.810
C 0.253 -0.002 -1.356
C -2.655 0.852 -0.500
C 0.175 0.055 0.162
P -1.289 1.127 0.736
H 0.692 1.089 2.824
O -0.542 -0.674 -1.982
H 0.087 3.155 0.727
H -1.605 3.458 0.368
H -0.569 2.835 -0.908
C 1.313 0.804 -2.054
C -0.768 2.792 0.160
O 1.009 -2.140 0.023
H -3.489 1.410 -0.070
H -2.933 -0.201 -0.495
H 2.290 0.368 -1.842
H 1.130 0.783 -3.123
S 0.404 -1.265 2.514
C 0.050 -1.386 0.716
C -1.290 -1.989 0.578
H 1.327 1.831 -1.692
H 0.121 -4.016 0.090
H 2.299 -0.005 0.479
H 2.251 0.239 2.852
C 1.055 -3.521 0.358
C 1.291 0.315 2.348
H 1.252 -3.651 1.423
H 1.634 1.619 0.655
C 1.450 0.565 0.854
H 1.871 -3.940 -0.222

Rotational constants (GHz): 0.613, 0.410, 0.383

## CO[C@@]1(/C(=N/O)C(F)F)S[C@@H](CCO)N(C(C)(C)C)[C@@H]1S, C12H22F2N2O3S2

43
CO[C@@]1(/C(=N/O)C(F)F)S[C@@H](CCO)N(C(C)(C)C)[C@@H]1S
S -0.967 -1.453 2.186
H -0.709 3.340 -0.033
C -0.551 1.814 1.504
H 1.842 1.013 0.720
H 0.750 -5.477 -0.175
O -0.081 -5.003 -0.255
C -0.189 3.177 0.911
F -2.966 -2.380 -0.230
S 1.455 -1.111 -0.256
C -2.073 -3.376 -0.425
H 1.301 1.637 2.641
C 0.226 1.656 2.818
H -2.615 1.916 0.859
H 0.969 2.455 -1.194
H 0.883 3.278 0.750
H 0.350 -1.702 2.197
O 3.495 2.135 -0.784
N -0.255 0.752 0.513
C -0.649 -2.865 -0.374
F -2.322 -3.894 -1.656
H 0.796 -1.434 -2.908
C -0.948 -0.500 0.581
C 1.109 0.662 -0.007
C 2.739 1.445 -1.779
H -2.287 2.671 2.424
H 0.017 2.511 3.462
O -0.836 -0.916 -1.735
H 2.811 1.960 -2.740
H 0.668 0.973 -2.085
H -0.563 -2.584 -2.958
C 1.299 1.427 -1.322
C -2.051 1.818 1.787
C -0.336 -1.393 -0.510
H -0.720 -0.998 -3.740
N 0.336 -3.674 -0.315
H -2.373 0.919 2.309
H -0.491 3.955 1.612
C -0.291 -1.530 -2.897
H 3.112 0.425 -1.906
H 4.419 2.112 -1.034
H -2.242 -4.150 0.318
H -0.059 0.750 3.345
H -2.007 -0.364 0.381

Rotational constants (GHz): 0.386, 0.212, 0.173

## CO[C@@]1(/C(=N/O)C(F)F)S[C@@H](CCO)N(C(C)(C)C)[C@H]1S, C12H22F2N2O3S2

43
CO[C@@]1(/C(=N/O)C(F)F)S[C@@H](CCO)N(C(C)(C)C)[C@H]1S
H 1.163 1.978 -3.202
H 1.008 -0.765 -1.111
C 0.768 2.635 2.311
C -0.554 -2.583 -0.375
O 0.454 -1.970 1.720
H 1.274 2.761 3.271
C -0.998 0.627 -2.259
H 1.789 0.563 -2.373
H -0.829 1.397 3.049
H -1.174 1.101 -3.226
F 0.754 -2.788 -2.312
O -0.039 3.773 2.016
N 0.307 0.904 -0.109
S -1.669 -0.469 0.971
S 2.468 -0.546 0.759
H 0.624 0.518 2.590
C 0.009 1.459 -1.458
C -0.027 1.344 2.307
C 0.833 -0.439 -0.092
N -1.795 -2.857 -0.503
H -0.485 3.373 -2.284
H 2.998 0.373 -0.057
H 0.078 3.458 -0.606
O -2.024 -3.911 -1.386
H -2.981 -3.984 -1.371
H 2.038 2.171 -1.675
H -0.630 -0.382 -2.451
H -1.344 1.879 0.707
C -0.179 -1.451 0.576
C 1.333 1.541 -2.218
C -0.522 2.884 -1.311
H -1.947 0.547 -1.732
C -0.291 -2.925 2.454
H 0.174 -4.401 -1.302
H -0.401 -3.859 1.898
H 0.275 -3.112 3.361
H 1.526 2.597 1.531
F 1.654 -3.411 -0.422
H -1.278 -2.533 2.706
H -0.637 3.911 2.752
H -1.559 2.907 -0.980
C 0.498 -3.383 -1.111
C -0.663 1.068 0.946

Rotational constants (GHz): 0.388, 0.215, 0.200